# Vibrations, computed (isolated molecules, harmonic)

## CN(C)[C@H]1CCCc2[nH]ncc2O1, C9H15N3O

Harmonic vibrations (cm^-1): 62, 82, 104, 156, 208, 225, 241, 254, 279, 325, 352, 397, 408, 452, 478, 482, 508, 562, 652, 693, 717, 779, 836, 862, 875, 891, 929, 949, 958, 1038, 1074, 1086, 1097, 1120, 1125, 1139, 1180, 1187, 1203, 1204, 1248, 1260, 1281, 1323, 1334, 1355, 1372, 1386, 1391, 1406, 1427, 1443, 1453, 1473, 1481, 1488, 1492, 1495, 1507, 1513, 1528, 1554, 1641, 2996, 2999, 3014, 3021, 3034, 3042, 3072, 3082, 3084, 3092, 3098, 3122, 3135, 3259, 3684
Zero-point energy: 152.6 kcal/mol
Entropy at 298.15 K (vibrations below 60 cm^-1 counted as 60): 446.7 J/(mol K)
Rotational constants (GHz): 1.400, 0.602, 0.459

## C=C[C@H](C#CC)OC/C=C\P(C)C, C11H17OP

Harmonic vibrations (cm^-1): 18, 24, 50, 57, 69, 74, 113, 129, 148, 178, 198, 206, 222, 242, 267, 282, 305, 337, 382, 406, 485, 526, 530, 602, 643, 683, 722, 729, 753, 818, 833, 893, 926, 955, 962, 972, 990, 999, 1016, 1021, 1055, 1060, 1075, 1082, 1112, 1187, 1225, 1284, 1314, 1315, 1327, 1329, 1371, 1375, 1416, 1428, 1449, 1465, 1467, 1477, 1480, 1491, 1492, 1525, 1657, 1697, 2314, 2967, 2994, 3024, 3027, 3044, 3053, 3111, 3114, 3118, 3119, 3125, 3127, 3133, 3152, 3161, 3178, 3247
Zero-point energy: 157.1 kcal/mol
Entropy at 298.15 K (vibrations below 60 cm^-1 counted as 60): 555.4 J/(mol K)
Rotational constants (GHz): 0.946, 0.431, 0.345